A distorted molecule: calculated positions (Å), displacements from the relaxed shape (Å), forces (eV/Å, ±0.009) and work on the way back, half of force times distance (eV); atoms in the order of the SMILES, hydrogens last

C=C[C@H](CN)OC/C=C/C#N

atom	x (Å)	y (Å)	z (Å)	dx (Å)	dy (Å)	dz (Å)	Fx (eV/Å)	Fy (eV/Å)	Fz (eV/Å)	work (eV)
C1	-2.747	-0.932	1.355	-0.019	-0.022	0.032	2.938	0.451	1.847	0.003
C2	-1.385	-0.903	1.279	0.012	0.030	-0.005	-2.462	0.038	2.376	0.020
C3	-0.617	-0.986	0.072	-0.018	0.045	0.051	-0.107	-2.304	-2.189	0.107
C4	0.221	-2.273	0.025	-0.050	0.009	0.031	2.352	-0.467	-0.623	0.071
N5	1.043	-2.484	-1.216	-0.012	-0.021	-0.001	0.825	2.427	0.097	0.030
O6	0.276	0.015	-0.086	-0.021	-0.056	0.017	1.119	4.242	-0.451	0.134
C7	-0.375	1.333	-0.405	-0.022	0.054	0.004	0.483	-2.446	0.712	0.070
C8	0.611	2.407	-0.372	-0.018	0.010	0.056	-4.268	-1.179	-0.738	-0.012
C9	1.823	2.262	-0.122	-0.100	0.009	0.008	8.819	-2.282	2.522	0.441
C10	2.797	3.348	-0.111	-0.027	-0.013	0.045	-2.447	-1.865	-0.326	-0.038
N11	3.552	4.192	-0.219	-0.014	-0.060	-0.047	1.711	1.777	-0.012	0.065
H12	-3.257	-0.860	2.306	0.009	0.004	0.047	0.061	-0.126	-0.040	0.001
H13	-3.306	-0.888	0.500	0.008	0.055	0.087	-1.411	-0.159	-2.048	0.099
H14	-0.796	-0.841	2.207	0.024	0.050	0.005	-0.265	-0.086	-0.384	0.006
H15	-1.226	-0.995	-0.842	0.052	0.046	0.000	-0.619	-0.276	0.184	0.022
H16	1.019	-2.278	0.828	0.068	-0.042	-0.019	-1.244	0.176	-0.458	0.042
H17	-0.331	-3.199	0.075	0.038	-0.047	-0.063	-0.637	0.055	0.530	0.030
H18	0.463	-2.619	-2.023	0.016	-0.004	-0.013	-0.583	-0.280	-0.248	0.002
H19	1.550	-1.575	-1.472	-0.030	0.045	-0.067	-0.845	-1.666	0.810	0.052
H20	-1.150	1.508	0.334	-0.013	0.008	0.008	-0.245	0.026	0.080	-0.002
H21	-0.825	1.275	-1.390	0.020	0.065	-0.002	-0.180	-0.187	-0.210	0.008
H22	0.264	3.338	-0.611	0.024	-0.034	0.087	-1.014	2.306	-0.581	0.077
H23	2.410	1.280	0.193	0.084	-0.009	0.048	-1.979	1.817	-0.847	0.112

Sum of the work: 1.341 eV. Energy above the relaxed shape: 1.331 eV